**Reaction thermochemistry (calculated, gas phase, 298.15 K, ±0.6 kcal/mol)**

| reaction | reaction enthalpy (kcal/mol) | Gibbs energy of reaction (kcal/mol) |
| --- | --- | --- |
| Nc1csc([N+](=O)[O-])n1 + O[N+](=O)[O-] → Nc1nc([N+](=O)[O-])sc1[N+](=O)[O-] + O | -28.4 | -27.1 |
| Nc1csc([N+](=O)[O-])n1 + ClCl → Nc1nc([N+](=O)[O-])sc1Cl + Cl | -25.1 | -24.7 |
| Nc1csc([N+](=O)[O-])n1 + 3 [H][H] → Nc1csc(N)n1 + 2 O | -118.2 | -114.9 |
| C#COCc1nnsn1 + ClCl → C#COC(Cl)c1nnsn1 + Cl | -26.5 | -25.9 |
| C#COCc1nnsn1 + [H][H] → C=COCc1nnsn1 | -53.2 | -43.6 |
| NCNC(=S)NS + ClCl → NC(Cl)NC(=S)NS + Cl | -29.7 | -29.4 |
| C#CC(C)CCC + ClCl → C#CC(C)(Cl)CCC + Cl | -29.3 | -28.5 |
| C#CC(C)CCC + ClCl → C#CC(C)CC(C)Cl + Cl | -32.5 | -31.5 |
| C#CC(C)CCC + C → C#CCCCC + CC | 4.0 | 3.1 |
| C#CC(C)CCC + [H][H] → C=CC(C)CCC | -39.9 | -31.1 |
| C#CC(C)CCC + C → C#CC + CCCCC | 3.6 | 2.7 |